**Conformers, computed (gas phase, atoms numbered as in the SMILES, hydrogens last, ±0.4 kJ/mol)**

COC(=O)C[C@@H](C)OC(C)=O:

conformer	shape	relative energy (kJ/mol)
1	C1-O2-C3-O4 -1°; O2-C3-C5-C6 155°; C3-C5-C6-C7 177°; C5-C6-O8-C9 154°; C6-O8-C9-C10 -176°	0.00
2	C1-O2-C3-O4 0°; O2-C3-C5-C6 54°; C3-C5-C6-C7 59°; C5-C6-O8-C9 80°; C6-O8-C9-C10 -180°	3.52

C[S@@](=O)[C@H]1N[C@H]1c1ccncc1:

conformer	shape	relative energy (kJ/mol)
1	C1-S2-C4-N5 78°; N5-C6-C7-C8 173°	0.00
2	C1-S2-C4-N5 79°; N5-C6-C7-C8 165°	0.12
3	C1-S2-C4-N5 -133°; N5-C6-C7-C8 -175°; hydrogen bond N5-H···O3 2.21 Å	5.69
4	C1-S2-C4-N5 87°; N5-C6-C7-C8 132°	6.19
5	C1-S2-C4-N5 -9°; N5-C6-C7-C8 151°	10.45

C[S@@](=O)[C@@H]1CCO1:

conformer	shape	relative energy (kJ/mol)
1	C1-S2-C4-C5 -80°	0.00
2	C1-S2-C4-C5 168°	0.50

CS(=O)(=O)[C@@H]1O[C@H]1c1ccc(Cl)cc1:

conformer	shape	relative energy (kJ/mol)
1	C1-S2-C5-O6 -61°; O6-C7-C8-C9 -162°	0.00
2	C1-S2-C5-O6 161°; O6-C7-C8-C9 18°	11.72